Calculated bonds broken and formed (isolated molecules, 298.15 K, bond dissociation enthalpies in kcal/mol, machine-learned potential, ±0.5 kcal/mol)

C=Cc1cc(=O)cco1 + Cl -> C=CCl + O=c1ccocc1: ΔH 14.7 kcal/mol
  broken: C-C in C=Cc1cc(=O)cco1 119.2, Cl-H in Cl 103.0
  formed: C-Cl in C=CCl 94.6, C-H in O=c1ccocc1 112.9